Computed bond strengths (isolated molecules, 298.15 K, some bonds left out, ±0.4 kcal/mol):

**CC(C)COO**

| bond | radicals formed | bond dissociation enthalpy (kcal/mol) |
| --- | --- | --- |
| O-O | CC(C)C[O] + hydroxyl radical, [OH] | 43.8 |
| C-O | [CH2]C(C)C + [O]O | 70.6 |
| O-H | CC(C)CO[O] + hydrogen atom, [H] | 85.0 |
| C-C | methyl radical, [CH3] + C[CH]COO | 89.2 |
| C-H | C[C](C)COO + hydrogen atom, [H] | 97.3 |
| C-H | [CH2]C(C)COO + hydrogen atom, [H] | 101.8 |

**CSCCCCO**

| bond | radicals formed | bond dissociation enthalpy (kcal/mol) |
| --- | --- | --- |
| C-S | C[S] + [CH2]CCCO | 73.0 |
| C-S | methyl radical, [CH3] + OCCCC[S] | 73.2 |
| C-C | [CH2]SC + [CH2]CCO | 81.7 |
| C-C | [CH2]CCSC + [CH2]O | 86.4 |
| C-C | [CH2]CSC + [CH2]CO | 88.4 |
| C-H | CS[CH]CCCO + hydrogen atom, [H] | 91.8 |
| C-H | CSCCC[CH]O + hydrogen atom, [H] | 93.2 |
| C-H | [CH2]SCCCCO + hydrogen atom, [H] | 93.4 |
| C-O | [CH2]CCCSC + hydroxyl radical, [OH] | 94.3 |
| C-H | CSC[CH]CCO + hydrogen atom, [H] | 96.9 |
| C-H | CSCC[CH]CO + hydrogen atom, [H] | 98.2 |
| O-H | CSCCCC[O] + hydrogen atom, [H] | 105.0 |

**OCC1C=CCC=C1**

| bond | radicals formed | bond dissociation enthalpy (kcal/mol) |
| --- | --- | --- |
| C-C | [CH2]O + [CH]1C=CCC=C1 | 62.6 |
| C-H | OC[C]1C=CCC=C1 + hydrogen atom, [H] | 75.5 |
| C-H | OCC1C=C[CH]C=C1 + hydrogen atom, [H] | 75.9 |
| C-H | O[CH]C1C=CCC=C1 + hydrogen atom, [H] | 94.8 |
| C-O | hydroxyl radical, [OH] + [CH2]C1C=CCC=C1 | 95.7 |
| O-H | [O]CC1C=CCC=C1 + hydrogen atom, [H] | 105.4 |
| C-H | OCC1[C]=CCC=C1 + hydrogen atom, [H] | 109.9 |
| C-H | OCC1C=[C]CC=C1 + hydrogen atom, [H] | 110.0 |